# Geometry (calculated, gas phase, Å, at the energy minimum)

## C#C[C@@H]1[C@H](CN)CCC[C@@H]1S(N)(=O)=O, C9H16N2O2S

Rotational constants (GHz): 0.960, 0.461, 0.403

30
C9H16N2O2S
H 1.21 1.25 0.36
C -1.06 -0.52 -1.57
C -2.25 -0.29 -0.65
C 0.50 0.44 0.21
H -1.35 -0.43 -2.62
O 2.46 1.20 -1.85
N 0.71 1.61 2.89
S 1.38 0.45 -2.42
H 1.61 1.23 2.63
C 1.17 -0.82 0.55
C -0.35 0.65 2.59
H -0.35 1.50 -1.43
H 0.75 1.79 3.88
H -0.66 -1.53 -1.42
H -3.02 -1.05 -0.84
H -2.70 0.68 -0.87
C 0.03 0.49 -1.25
H -0.10 -0.38 2.88
C -1.83 -0.33 0.82
N 1.79 -1.14 -2.51
H -1.23 0.94 3.17
H 2.21 -2.75 1.15
H -1.48 -1.34 1.07
C 1.72 -1.85 0.87
O 0.85 0.78 -3.71
H 2.56 -1.38 -1.91
C -0.73 0.67 1.12
H 1.93 -1.41 -3.47
H -1.08 1.68 0.89
H -2.69 -0.13 1.46

## C#C[C@@H]1[C@H](CN)CCC[C@H]1S(N)(=O)=O, C9H16N2O2S

Rotational constants (GHz): 0.872, 0.485, 0.452

30
C9H16N2O2S
C 1.59 -1.52 -0.62
H 1.66 -1.16 -1.64
H 2.10 -0.85 1.36
C -0.33 0.39 0.59
H -0.16 3.38 -1.27
S 1.42 1.85 -1.00
C -2.23 -1.09 -0.18
H -4.04 -0.13 -0.10
C -0.51 -0.03 1.98
C 0.15 -1.92 -0.31
H 2.25 -2.39 -0.54
O 0.82 1.30 -2.18
H 3.09 -0.12 0.10
H -3.15 0.28 -1.39
H -2.37 -1.42 0.85
H -2.47 -1.94 -0.83
H 1.45 1.42 1.23
C -0.63 -0.39 3.13
C 1.15 0.78 0.40
N 0.55 3.19 -0.59
H -0.74 -0.69 4.14
O 2.81 2.21 -0.99
C 2.07 -0.44 0.35
H 1.16 3.98 -0.42
H -0.96 1.27 0.43
C -0.78 -0.71 -0.40
H 0.09 -2.36 0.69
H -0.19 -2.68 -1.02
H -0.69 -0.29 -1.40
N -3.10 0.07 -0.40